**Bond dissociation enthalpy by substituent, computed (gas phase, 298.15 K, ±0.5 kcal/mol)**

| substituent | molecule | product | bond dissociation enthalpy (kcal/mol) |
| --- | --- | --- | --- |
| vinyl | C=CCCC(C#N)C=C | [CH2]CC=C + C=C[CH]C#N | 71.0 |
| amino | C=CCCC(N)C#N | [CH2]CC=C + N#C[CH]N | 75.3 |
| cyano | C=CCCC(C#N)C#N | [CH2]CC=C + N#C[CH]C#N | 79.5 |
| cyclopropyl | C=CCCC(C#N)C1CC1 | [CH2]CC=C + N#C[CH]C1CC1 | 79.6 |
| dimethylphosphino | C=CCCC(C#N)P(C)C | [CH2]CC=C + CP(C)[CH]C#N | 79.7 |
| hydroxy | C=CCCC(O)C#N | [CH2]CC=C + N#C[CH]O | 79.9 |
| tert-butyl | C=CCCC(C#N)C(C)(C)C | [CH2]CC=C + CC(C)(C)[CH]C#N | 82.2 |
| methyl | C=CCCC(C)C#N | [CH2]CC=C + C[CH]C#N | 82.4 |
| H | C=CCCCC#N | [CH2]CC=C + [CH2]C#N | 84.3 |
| cyanomethyl | C=CCCC(C#N)CC#N | [CH2]CC=C + N#C[CH]CC#N | 85.4 |

| substituent | molecule | product | bond dissociation enthalpy (kcal/mol) |
| --- | --- | --- | --- |
| isopropenyl | C=C(C)C(C)(O)O | C=C(C)[C](C)O + [OH] | 86.2 |
| 4-nitrophenyl | CC(O)(O)c1ccc([N+](=O)[O-])cc1 | C[C](O)c1ccc([N+](=O)[O-])cc1 + [OH] | 86.5 |
| carbamoyl | CC(O)(O)C(N)=O | C[C](O)C(N)=O + [OH] | 88.6 |
| 4-methylphenyl | Cc1ccc(C(C)(O)O)cc1 | C[C](O)c1ccc(C)cc1 + [OH] | 89.2 |
| methylsulfonyl | CC(O)(O)S(C)(=O)=O | C[C](O)S(C)(=O)=O + [OH] | 94.9 |
| bromo | CC(O)(O)Br | C[C](O)Br + [OH] | 98.2 |
| methoxymethyl | COCC(C)(O)O | COC[C](C)O + [OH] | 99.1 |
| chloro | CC(O)(O)Cl | C[C](O)Cl + [OH] | 99.2 |
| carboxymethyl | CC(O)(O)CC(=O)O | C[C](O)CC(=O)O + [OH] | 99.6 |
| tert-butyl | CC(C)(C)C(C)(O)O | C[C](O)C(C)(C)C + [OH] | 99.8 |
| cyanomethyl | CC(O)(O)CC#N | C[C](O)CC#N + [OH] | 100.5 |
| trifluoromethoxy | CC(O)(O)OC(F)(F)F | C[C](O)OC(F)(F)F + [OH] | 102.4 |